Calculated effects of one substituent (isolated molecules, 298.15 K, from a machine-learned potential, ±2 kJ/mol):

Bond dissociation enthalpy:

substituent: molecule, product, bond dissociation enthalpy (kJ/mol)
chloro: COC(=O)CNS(=O)(=O)CCl, COC(=O)C[NH] + O=[S](=O)CCl, 321.2
hydroxymethyl: COC(=O)CNS(=O)(=O)CCO, COC(=O)C[NH] + O=[S](=O)CCO, 311.6
mercapto: COC(=O)CNS(=O)(=O)CS, COC(=O)C[NH] + O=[S](=O)CS, 318.5
acetyl: COC(=O)CNS(=O)(=O)CC(C)=O, COC(=O)C[NH] + CC(=O)C[S](=O)=O, 322.2
phenyl: COC(=O)CNS(=O)(=O)Cc1ccccc1, COC(=O)C[NH] + O=[S](=O)Cc1ccccc1, 317.2
fluoro: COC(=O)CNS(=O)(=O)CF, COC(=O)C[NH] + O=[S](=O)CF, 320.8
dimethylamino: COC(=O)CNS(=O)(=O)CN(C)C, COC(=O)C[NH] + CN(C)C[S](=O)=O, 269.8
acetamido: COC(=O)CNS(=O)(=O)CNC(C)=O, COC(=O)C[NH] + CC(=O)NC[S](=O)=O, 312.8
formyl: COC(=O)CNS(=O)(=O)CC=O, COC(=O)C[NH] + O=CC[S](=O)=O, 322.7
methoxy: COCS(=O)(=O)NCC(=O)OC, COC[S](=O)=O + COC(=O)C[NH], 311.8
methyl: CCS(=O)(=O)NCC(=O)OC, CC[S](=O)=O + COC(=O)C[NH], 312.1
carbamoyl: COC(=O)CNS(=O)(=O)CC(N)=O, COC(=O)C[NH] + NC(=O)C[S](=O)=O, 317.1

Condensation of the acid with methylamine with CN:

substituent: molecule, product, reaction enthalpy (kJ/mol)
mercapto: O=C(O)C(NS)B(O)O, CNC(=O)C(NS)B(O)O + O, -48.0
4-methylphenyl: Cc1ccc(NC(B(O)O)C(=O)O)cc1, CNC(=O)C(Nc1ccc(C)cc1)B(O)O + O, -44.9
2-thienyl: O=C(O)C(Nc1cccs1)B(O)O, CNC(=O)C(Nc1cccs1)B(O)O + O, -60.2
formyl: O=CNC(B(O)O)C(=O)O, CNC(=O)C(NC=O)B(O)O + O, -42.7
methylsulfonyl: CS(=O)(=O)NC(B(O)O)C(=O)O, CNC(=O)C(NS(C)(=O)=O)B(O)O + O, -53.8
trifluoromethoxy: O=C(O)C(NOC(F)(F)F)B(O)O, CNC(=O)C(NOC(F)(F)F)B(O)O + O, -55.9
acetyl: CC(=O)NC(B(O)O)C(=O)O, CNC(=O)C(NC(C)=O)B(O)O + O, -48.8
ethyl: CCNC(B(O)O)C(=O)O, CCNC(B(O)O)C(=O)NC + O, -38.3
fluoro: O=C(O)C(NF)B(O)O, CNC(=O)C(NF)B(O)O + O, -37.8
H: NC(B(O)O)C(=O)O, CNC(=O)C(N)B(O)O + O, -38.3